Computed electron affinities of radicals (gas phase, 298.15 K, ±1.9 kJ/mol):

| radical | anion | electron affinity (kJ/mol) |
| --- | --- | --- |
| OCC1=N[N]CC1 | OCC1=N[N-]CC1 | 134.4 |
| OB(O)C1=N[N]CC1 | OB(O)C1=N[N-]CC1 | 169.2 |
| [O]CC1=NNCC1 | [O-]CC1=NNCC1 | 206.0 |
| O=[N+]([O-])C1=N[N]CC1 | O=[N+]([O-])C1=N[N-]CC1 | 273.1 |
| [O]B(O)C1=NNCC1 | [O-]B(O)C1=NNCC1 | 319.4 |